**Bond strengths, calculated (gas phase, 298.15 K, some bonds left out, machine-learned potential, ±2 kJ/mol)**

**C=COC(C=Cc1ccc(C#N)cc1)S(C)=O**

bond: radicals formed | bond dissociation enthalpy (kJ/mol)
- C-S: C=CO[CH]C=Cc1ccc(C#N)cc1 + C[S]=O | 130
- C-O: C=C[O] + CS(=O)[CH]C=Cc1ccc(C#N)cc1 | 188
- C-S: C=COC(C=Cc1ccc(C#N)cc1)[S]=O + [CH3] (methyl radical) | 234
- C-H: C=CO[C](C=Cc1ccc(C#N)cc1)S(C)=O + [H] (hydrogen atom) | 331
- C-C: C=CO[CH]S(C)=O + [CH]=Cc1ccc(C#N)cc1 | 420
- C-H: [CH2]S(=O)C(C=Cc1ccc(C#N)cc1)OC=C + [H] (hydrogen atom) | 424
- C-H: C=COC(C=[C]c1ccc(C#N)cc1)S(C)=O + [H] (hydrogen atom) | 429
- C-H: C=[C]OC(C=Cc1ccc(C#N)cc1)S(C)=O + [H] (hydrogen atom) | 461
- C-H: C=COC([C]=Cc1ccc(C#N)cc1)S(C)=O + [H] (hydrogen atom) | 464
- C-H: [CH]=COC(C=Cc1ccc(C#N)cc1)S(C)=O + [H] (hydrogen atom) | 472
- C-H: C=COC(C=Cc1[c]cc(C#N)cc1)S(C)=O + [H] (hydrogen atom) | 473
- C-H: C=COC(C=Cc1c[c]c(C#N)cc1)S(C)=O + [H] (hydrogen atom) | 479
- C-C: [CH]=CC(OC=C)S(C)=O + N#Cc1cc[c]cc1 | 496
- C-C: C=COC(C=Cc1cc[c]cc1)S(C)=O + [C]#N | 560

**CC(=O)C(C)CC(N)=O**

- C-C: C[CH]C(C)=O + [CH2]C(N)=O | 330
- C-C: CC(=O)[CH]CC(N)=O + [CH3] (methyl radical) | 336
- C-C: C[C]=O (acetyl radical) + C[CH]CC(N)=O | 351
- C-C: [CH3] (methyl radical) + CC([C]=O)CC(N)=O | 360
- C-H: C[C](CC(N)=O)C(C)=O + [H] (hydrogen atom) | 365
- C-C: [CH2]C(C)C(C)=O + N[C]=O | 378
- C-H: CC(=O)C(C)[CH]C(N)=O + [H] (hydrogen atom) | 402
- C-H: [CH2]C(=O)C(C)CC(N)=O + [H] (hydrogen atom) | 404
- C-N: CC(=O)C(C)C[C]=O + [NH2] (amino radical) | 418
- C-H: [CH2]C(CC(N)=O)C(C)=O + [H] (hydrogen atom) | 424
- N-H: CC(=O)C(C)CC([NH])=O + [H] (hydrogen atom) | 470

**O=Cc1cccc(C(=O)CCl)c1**

- C-Cl: [CH2]C(=O)c1cccc(C=O)c1 + [Cl] (chlorine atom) | 314
- C-C: O=[C]c1cccc(C=O)c1 + [CH2]Cl | 334
- C-H: O=Cc1cccc(C(=O)[CH]Cl)c1 + [H] (hydrogen atom) | 376
- C-H: O=[C]c1cccc(C(=O)CCl)c1 + [H] (hydrogen atom) | 382
- C-C: O=Cc1c[c]ccc1 + O=[C]CCl | 406
- C-C: [CH]=O (formyl radical) + O=C(CCl)c1c[c]ccc1 | 413
- C-H: O=Cc1cc[c]c(C(=O)CCl)c1 + [H] (hydrogen atom) | 470
- C-H: O=Cc1[c]c(C(=O)CCl)ccc1 + [H] (hydrogen atom) | 472
- C-H: O=Cc1c[c]cc(C(=O)CCl)c1 + [H] (hydrogen atom) | 474
- C-H: O=Cc1[c]ccc(C(=O)CCl)c1 + [H] (hydrogen atom) | 475

**C=CC1(C)CC(Cl)(C(=O)N(C)C2([Si](C)(C)C)CCCC(Cl)CO2)C1**

- C-C: C=C[C]1CC(Cl)(C(=O)N(C)C2([Si](C)(C)C)CCCC(Cl)CO2)C1 + [CH3] (methyl radical) | 317
- C-N: C=CC1(C)CC(Cl)(C(=O)[N]C)C1 + C[Si](C)(C)[C]1CCCC(Cl)CO1 | 327
- C-Cl: C=CC1(C)C[C](C(=O)N(C)C2([Si](C)(C)C)CCCC(Cl)CO2)C1 + [Cl] (chlorine atom) | 329
- C-Si: C=CC1(C)CC(Cl)(C(=O)N(C)[C]2CCCC(Cl)CO2)C1 + C[Si](C)C | 330
- C-C: C=CC1(C)C[C](Cl)C1 + CN([C]=O)C1([Si](C)(C)C)CCCC(Cl)CO1 | 331
- C-N: C=CC1(C)CC(Cl)(C(=O)[N]C2([Si](C)(C)C)CCCC(Cl)CO2)C1 + [CH3] (methyl radical) | 336
- C-Cl: C=CC1(C)CC(Cl)(C(=O)N(C)C2([Si](C)(C)C)CCC[CH]CO2)C1 + [Cl] (chlorine atom) | 355
- C-N: C=CC1(C)CC(Cl)([C]=O)C1 + C[N]C1([Si](C)(C)C)CCCC(Cl)CO1 | 356
- C-Si: C=CC1(C)CC(Cl)(C(=O)N(C)C2([Si](C)C)CCCC(Cl)CO2)C1 + [CH3] (methyl radical) | 381
- C-H: [CH2]N(C(=O)C1(Cl)CC(C)(C=C)C1)C1([Si](C)(C)C)CCCC(Cl)CO1 + [H] (hydrogen atom) | 384
- C-H: C=CC1(C)CC(Cl)(C(=O)N(C)C2([Si](C)(C)C)CCCC(Cl)[CH]O2)C1 + [H] (hydrogen atom) | 402
- C-H: C=CC1(C)CC(Cl)(C(=O)N(C)C2([Si](C)(C)C)CCC[C](Cl)CO2)C1 + [H] (hydrogen atom) | 402
- C-H: C=CC1(C)CC(Cl)(C(=O)N(C)C2([Si](C)(C)C)[CH]CCC(Cl)CO2)C1 + [H] (hydrogen atom) | 406
- C-H: C=CC1(C)CC(Cl)(C(=O)N(C)C2([Si](C)(C)C)C[CH]CC(Cl)CO2)C1 + [H] (hydrogen atom) | 408
- C-H: C=CC1(C)CC(Cl)(C(=O)N(C)C2([Si](C)(C)C)CC[CH]C(Cl)CO2)C1 + [H] (hydrogen atom) | 411
- C-C: [CH]=C (vinyl radical) + C[C]1CC(Cl)(C(=O)N(C)C2([Si](C)(C)C)CCCC(Cl)CO2)C1 | 414
- C-H: C=CC1(C)[CH]C(Cl)(C(=O)N(C)C2([Si](C)(C)C)CCCC(Cl)CO2)C1 + [H] (hydrogen atom) | 419
- C-H: [CH2][Si](C)(C)C1(N(C)C(=O)C2(Cl)CC(C)(C=C)C2)CCCC(Cl)CO1 + [H] (hydrogen atom) | 420
- C-H: [CH2]C1(C=C)CC(Cl)(C(=O)N(C)C2([Si](C)(C)C)CCCC(Cl)CO2)C1 + [H] (hydrogen atom) | 427
- C-H: C=[C]C1(C)CC(Cl)(C(=O)N(C)C2([Si](C)(C)C)CCCC(Cl)CO2)C1 + [H] (hydrogen atom) | 449
- C-H: [CH]=CC1(C)CC(Cl)(C(=O)N(C)C2([Si](C)(C)C)CCCC(Cl)CO2)C1 + [H] (hydrogen atom) | 464

**C=Cc1ccc2nc(O)[nH]c2c1**

- O-H: C=Cc1ccc2nc([O])[nH]c2c1 + [H] (hydrogen atom) | 331
- N-H: C=Cc1ccc2c(c1)[N]C(O)=N2 + [H] (hydrogen atom) | 384
- C-H: C=[C]c1ccc2nc(O)[nH]c2c1 + [H] (hydrogen atom) | 432
- C-H: [CH]=Cc1ccc2nc(O)[nH]c2c1 + [H] (hydrogen atom) | 463
- C-H: C=Cc1[c]cc2nc(O)[nH]c2c1 + [H] (hydrogen atom) | 471
- C-H: C=Cc1[c]c2[nH]c(O)nc2cc1 + [H] (hydrogen atom) | 474
- C-H: C=Cc1c[c]c2nc(O)[nH]c2c1 + [H] (hydrogen atom) | 479
- C-C: [CH]=C (vinyl radical) + Oc1nc2cc[c]cc2[nH]1 | 487
- C-O: C=Cc1ccc2n[c][nH]c2c1 + [OH] (hydroxyl radical) | 505

**CC(C)(C)C1CCSN1**

- N-H: CC(C)(C)C1CCS[N]1 + [H] (hydrogen atom) | 324
- C-C: C[C](C)C (tert-butyl radical) + [CH]1CCSN1 | 343
- C-C: [CH3] (methyl radical) + C[C](C)C1CCSN1 | 362
- C-H: CC(C)(C)C1C[CH]SN1 + [H] (hydrogen atom) | 382
- C-H: CC(C)(C)[C]1CCSN1 + [H] (hydrogen atom) | 391
- C-H: CC(C)(C)C1[CH]CSN1 + [H] (hydrogen atom) | 409
- C-H: [CH2]C(C)(C)C1CCSN1 + [H] (hydrogen atom) | 423

**O=CC1NC(=O)C1Oc1ccccc1**

- C-O: O=CC1[CH]C(=O)N1 + [O]c1ccccc1 (phenoxy radical) | 275
- C-C: [CH]=O (formyl radical) + O=C1N[CH]C1Oc1ccccc1 | 340
- C-H: O=C[C]1NC(=O)C1Oc1ccccc1 + [H] (hydrogen atom) | 355
- C-H: O=[C]C1NC(=O)C1Oc1ccccc1 + [H] (hydrogen atom) | 378
- C-H: O=CC1NC(=O)[C]1Oc1ccccc1 + [H] (hydrogen atom) | 389
- C-O: [O]C1C(=O)NC1C=O + [c]1ccccc1 (phenyl radical) | 410
- N-H: O=CC1[N]C(=O)C1Oc1ccccc1 + [H] (hydrogen atom) | 462
- C-H: O=CC1NC(=O)C1Oc1c[c]ccc1 + [H] (hydrogen atom) | 472
- C-H: O=CC1NC(=O)C1Oc1cc[c]cc1 + [H] (hydrogen atom) | 475
- C-H: O=CC1NC(=O)C1Oc1[c]cccc1 + [H] (hydrogen atom) | 477

**CC(C)(C)CPCN**

- C-P: CC(C)(C)C[PH] + [CH2]N | 264
- C-P: [CH2]C(C)(C)C + NC[PH] | 302
- C-N: [CH2]PCC(C)(C)C + [NH2] (amino radical) | 332
- P-H: CC(C)(C)C[P]CN + [H] (hydrogen atom) | 336
- C-C: C[C](C)C (tert-butyl radical) + [CH2]PCN | 342
- C-C: [CH3] (methyl radical) + C[C](C)CPCN | 358
- C-H: CC(C)(C)CP[CH]N + [H] (hydrogen atom) | 368
- C-H: CC(C)(C)[CH]PCN + [H] (hydrogen atom) | 402
- N-H: CC(C)(C)CPC[NH] + [H] (hydrogen atom) | 412
- C-H: [CH2]C(C)(C)CPCN + [H] (hydrogen atom) | 428